## Vibrations, calculated (gas phase, harmonic)

### CCO[C@@H]1[C@@H](CO)CCC[C@@H]1SC1CCCCCCC1, C17H32O2S

Harmonic vibrations (cm^-1): 21, 29, 40, 61, 77, 94, 98, 118, 124, 128, 170, 201, 203, 213, 224, 242, 257, 272, 276, 292, 304, 308, 347, 358, 388, 403, 425, 440, 453, 459, 472, 538, 562, 576, 655, 705, 718, 773, 779, 808, 821, 833, 842, 844, 871, 880, 893, 896, 908, 953, 961, 968, 984, 1005, 1019, 1024, 1040, 1061, 1066, 1086, 1104, 1110, 1112, 1119, 1130, 1135, 1138, 1140, 1146, 1147, 1175, 1199, 1204, 1212, 1220, 1239, 1248, 1255, 1267, 1280, 1282, 1292, 1315, 1318, 1323, 1328, 1335, 1345, 1350, 1367, 1372, 1378, 1381, 1384, 1388, 1391, 1395, 1398, 1403, 1409, 1415, 1421, 1426, 1448, 1484, 1484, 1486, 1492, 1493, 1495, 1497, 1498, 1502, 1507, 1513, 1518, 1520, 1527, 2994, 3004, 3010, 3014, 3015, 3016, 3025, 3030, 3031, 3031, 3034, 3038, 3040, 3040, 3047, 3051, 3052, 3054, 3064, 3072, 3074, 3074, 3074, 3076, 3079, 3084, 3087, 3090, 3096, 3118, 3130, 3862
Zero-point energy: 298.1 kcal/mol
Entropy at 298.15 K (vibrations below 60 cm^-1 counted as 60): 637.3 J/(mol K)
Rotational constants (GHz): 0.549, 0.165, 0.149

### CCO[C@@H]1[C@@H](CO)CCC[C@H]1SC1CCCCCCC1, C17H32O2S

Harmonic vibrations (cm^-1): 24, 29, 36, 60, 63, 84, 94, 101, 111, 130, 165, 181, 196, 225, 237, 241, 250, 262, 267, 291, 307, 317, 335, 338, 371, 401, 407, 438, 448, 458, 491, 494, 552, 566, 628, 672, 727, 750, 789, 823, 825, 840, 841, 862, 886, 890, 905, 912, 920, 940, 960, 974, 989, 1000, 1017, 1020, 1064, 1070, 1078, 1101, 1106, 1111, 1117, 1123, 1132, 1142, 1143, 1151, 1166, 1176, 1180, 1186, 1190, 1196, 1220, 1240, 1250, 1264, 1268, 1281, 1284, 1290, 1296, 1302, 1306, 1327, 1339, 1342, 1344, 1368, 1371, 1377, 1378, 1381, 1382, 1388, 1391, 1398, 1404, 1406, 1407, 1411, 1445, 1449, 1483, 1488, 1490, 1491, 1491, 1491, 1495, 1496, 1506, 1508, 1516, 1521, 1523, 1538, 3003, 3005, 3011, 3015, 3017, 3018, 3022, 3022, 3027, 3028, 3030, 3033, 3042, 3042, 3045, 3045, 3049, 3057, 3060, 3063, 3066, 3068, 3073, 3074, 3075, 3083, 3088, 3090, 3097, 3123, 3125, 3859
Zero-point energy: 297.9 kcal/mol
Entropy at 298.15 K (vibrations below 60 cm^-1 counted as 60): 645.3 J/(mol K)
Rotational constants (GHz): 0.560, 0.162, 0.143

### CCO[C@@H]1[C@H](CO)CCC[C@@H]1SC1CCCCCCC1, C17H32O2S

Harmonic vibrations (cm^-1): 20, 34, 41, 50, 58, 101, 110, 121, 133, 147, 175, 190, 211, 236, 247, 256, 265, 278, 286, 298, 305, 313, 328, 354, 364, 414, 427, 444, 453, 475, 523, 547, 561, 642, 689, 705, 759, 781, 782, 814, 820, 828, 829, 845, 879, 890, 891, 894, 918, 963, 966, 968, 986, 998, 1006, 1014, 1023, 1051, 1065, 1096, 1103, 1110, 1117, 1121, 1133, 1136, 1143, 1147, 1153, 1154, 1185, 1191, 1209, 1212, 1219, 1244, 1251, 1268, 1273, 1278, 1296, 1297, 1308, 1317, 1326, 1328, 1339, 1345, 1364, 1366, 1369, 1379, 1379, 1380, 1383, 1391, 1392, 1397, 1403, 1406, 1414, 1417, 1447, 1462, 1484, 1486, 1488, 1493, 1494, 1494, 1496, 1498, 1503, 1507, 1512, 1520, 1529, 1531, 2976, 2996, 2998, 3012, 3016, 3016, 3018, 3026, 3026, 3031, 3034, 3039, 3043, 3044, 3045, 3046, 3049, 3055, 3056, 3070, 3070, 3071, 3075, 3078, 3082, 3087, 3092, 3096, 3101, 3125, 3133, 3750
Zero-point energy: 298.5 kcal/mol
Entropy at 298.15 K (vibrations below 60 cm^-1 counted as 60): 632.1 J/(mol K)
Rotational constants (GHz): 0.471, 0.173, 0.167

### CCO[C@@H]1[C@H](CO)CCC[C@H]1SC1CCCCCCC1, C17H32O2S

Harmonic vibrations (cm^-1): 26, 32, 34, 60, 72, 78, 105, 107, 131, 157, 167, 191, 217, 224, 235, 256, 260, 265, 275, 286, 308, 320, 349, 361, 378, 396, 450, 479, 499, 503, 524, 540, 540, 608, 684, 714, 734, 776, 788, 813, 822, 828, 832, 868, 875, 889, 890, 900, 924, 941, 964, 973, 990, 996, 1000, 1016, 1028, 1072, 1076, 1084, 1104, 1110, 1113, 1126, 1130, 1133, 1138, 1143, 1153, 1161, 1190, 1194, 1201, 1218, 1223, 1239, 1254, 1260, 1269, 1277, 1288, 1300, 1308, 1318, 1326, 1331, 1338, 1349, 1363, 1363, 1372, 1375, 1380, 1382, 1388, 1393, 1393, 1397, 1403, 1405, 1410, 1417, 1443, 1466, 1482, 1487, 1490, 1494, 1494, 1495, 1498, 1499, 1507, 1512, 1513, 1521, 1525, 1532, 2987, 2988, 3002, 3010, 3013, 3020, 3024, 3026, 3027, 3028, 3034, 3040, 3044, 3044, 3048, 3048, 3050, 3054, 3061, 3062, 3070, 3072, 3076, 3081, 3090, 3091, 3094, 3097, 3108, 3128, 3133, 3750
Zero-point energy: 298.6 kcal/mol
Entropy at 298.15 K (vibrations below 60 cm^-1 counted as 60): 634.1 J/(mol K)
Rotational constants (GHz): 0.533, 0.162, 0.146